Bond lengths and angles of CC(C)(C)c1ncc(/N=C/c2ccccc2)c2[nH]ncc12 (computed, isolated molecules, atoms numbered as in the SMILES, hydrogens last)

bond,length (Å)
C1-C2,1.525
C2-C3,1.533
C2-C4,1.533
C2-C5,1.520
C5:N6,1.323
N6:C7,1.355
C7:C8,1.381
C8-N9,1.401
N9=C10,1.279
C10-C11,1.463
C11:C12,1.395
C12:C13,1.390
C13:C14,1.389
C14:C15,1.395
C15:C16,1.386
C8:C17,1.403
C17:N18,1.349
N18:N19,1.354
N19:C20,1.318
C20:C21,1.430
C21:C5,1.419
C16:C11,1.399
C21:C17,1.401
C1-H22,1.088
C1-H23,1.088
C1-H24,1.091
C3-H25,1.091
C3-H26,1.090
C3-H27,1.089
C4-H28,1.090
C4-H29,1.091
C4-H30,1.089
C7-H31,1.083
C10-H32,1.094
C12-H33,1.082
C13-H34,1.080
C14-H35,1.081
C15-H36,1.081
C16-H37,1.080
N18-H38,1.002
C20-H39,1.076

angle,value (degrees)
C1-C2-C3,108.7
C1-C2-C4,108.7
C1-C2-C5,110.9
C3-C2-C4,109.8
C3-C2-C5,109.5
C4-C2-C5,109.3
C2-C5-N6,118.2
C2-C5-C21,122.0
N6-C5-C21,119.8
C5-N6-C7,120.5
N6-C7-C8,125.0
C7-C8-N9,125.8
C7-C8-C17,114.5
N9-C8-C17,119.5